## Calculated bond strengths of COC(=O)C1CC(=O)N(S(C)(=O)=O)C1 (isolated molecules, 298.15 K, ±0.03 eV)

bond	radicals formed	bond dissociation enthalpy (eV)
C-O	methyl radical, [CH3] + CS(=O)(=O)N1CC(C([O])=O)CC1=O	3.872
C-O	methoxy radical, C[O] + CS(=O)(=O)N1CC([C]=O)CC1=O	4.407
C-C	CO[C]=O + CS(=O)(=O)N1C[CH]CC1=O	3.941
N-S	COC(=O)C1C[N]C(=O)C1 + C[S](=O)=O	3.333
C-S	COC(=O)C1CC(=O)N([S](=O)=O)C1 + methyl radical, [CH3]	3.429
C-H	[CH2]OC(=O)C1CC(=O)N(S(C)(=O)=O)C1 + hydrogen atom, [H]	4.338
C-H	COC(=O)[C]1CC(=O)N(S(C)(=O)=O)C1 + hydrogen atom, [H]	3.963
C-H	COC(=O)C1[CH]C(=O)N(S(C)(=O)=O)C1 + hydrogen atom, [H]	4.152
C-H	[CH2]S(=O)(=O)N1CC(C(=O)OC)CC1=O + hydrogen atom, [H]	4.555
C-H	COC(=O)C1[CH]N(S(C)(=O)=O)C(=O)C1 + hydrogen atom, [H]	4.123